Computed electron affinities of radicals (gas phase, 298.15 K, ±1.9 kJ/mol)

radical,anion,electron affinity (kJ/mol)
O=C([C]1CO1)C1CO1,O=C([C-]1CO1)C1CO1,160
O=C([C]1CO1)[N+](=O)[O-],O=C([C-]1CO1)[N+](=O)[O-],252
O=C([CH]CO)C1CO1,O=C([CH-]CO)C1CO1,226
[O]CCC(=O)C1CO1,O=C(CC[O-])C1CO1,241
O=C(CCO)[C]1CO1,O=C(CCO)[C-]1CO1,184
O=C(F)[C]1CO1,O=C(F)[C-]1CO1,185